Calculated conformers (gas phase, atoms numbered as in the SMILES, hydrogens last, from a machine-learned potential, ±0.1 kcal/mol)

C#CN1C[C@H](OC(=O)C2(Cl)CC2)[C@@](C=C)(C(=O)O)C1

conformer: shape | ΔE (kcal/mol)
- 1: C4-C5-O6-C7 152°; C5-O6-C7-O8 -4°; O6-C7-C9-Cl10 -2°; C5-C13-C14-C15 -120°; C5-C13-C16-O17 141° | 0.00
- 2: C4-C5-O6-C7 152°; C5-O6-C7-O8 -3°; O6-C7-C9-Cl10 -2°; C5-C13-C14-C15 -121°; C5-C13-C16-O17 -18° | 0.09
- 3: C4-C5-O6-C7 150°; C5-O6-C7-O8 -3°; O6-C7-C9-Cl10 175°; C5-C13-C14-C15 -127°; C5-C13-C16-O17 -20° | 0.93
- 4: C4-C5-O6-C7 83°; C5-O6-C7-O8 0°; O6-C7-C9-Cl10 -3°; C5-C13-C14-C15 26°; C5-C13-C16-O17 -15° | 1.07

C#CN1C[C@H]2[C@H](C(N)=O)[C@](C(F)F)([Si](C)(C)C)[C@H]2[C@@]1(C)NC

- 1: C5-C6-C7-N8 -172°; C6-C7-N8-H28 -177°; C6-C10-C11-F12 -176°; C6-C10-Si14-C15 -155°; C18-C19-N21-C22 -73° | 0.00
- 2: C5-C6-C7-N8 -172°; C6-C7-N8-H28 -177°; C6-C10-C11-F12 -176°; C6-C10-Si14-C15 -156°; C18-C19-N21-C22 -157° | 2.14
- 3: C5-C6-C7-N8 -175°; C6-C7-N8-H28 -178°; C6-C10-C11-F12 -178°; C6-C10-Si14-C15 85°; C18-C19-N21-C22 -169° | 2.79
- 4: C5-C6-C7-N8 -173°; C6-C7-N8-H28 2°; C6-C10-C11-F12 -177°; C6-C10-Si14-C15 -156°; C18-C19-N21-C22 -70° | 3.02